Geometry and vibrations (calculated, gas phase, Å, at the energy minimum)

O=C(Cc1ccc(Cl)cc1)C[C@@H](O)B(O)O, C10H12BClO4

Harmonic vibrations (cm^-1): 16, 23, 31, 62, 89, 117, 140, 172, 209, 249, 258, 283, 327, 350, 369, 377, 400, 415, 442, 496, 504, 550, 576, 611, 643, 657, 686, 725, 768, 819, 827, 837, 845, 878, 949, 960, 970, 986, 1024, 1036, 1059, 1074, 1112, 1121, 1130, 1147, 1170, 1199, 1218, 1230, 1268, 1300, 1314, 1336, 1347, 1362, 1388, 1437, 1440, 1455, 1478, 1482, 1531, 1622, 1645, 1745, 2974, 3022, 3062, 3072, 3125, 3180, 3184, 3214, 3215, 3637, 3822, 3861
Zero-point energy: 5.868 eV
Entropy at 298.15 K (vibrations below 60 cm^-1 counted as 60): 530.0 J/(mol K)
Rotational constants (GHz): 0.965, 0.187, 0.176

28
C10H12BClO4
H -2.5862 2.1939 2.6461
C 2.1390 0.3257 -0.9838
H -2.4356 -0.6467 -1.2777
C -1.4943 -1.4075 1.7879
C -1.6411 -1.0284 3.1178
O 1.7154 1.4055 -3.3126
H 0.9607 -1.1334 0.0442
O 3.2295 -0.2872 -0.2953
H -1.4525 -1.7275 3.9187
C -2.1324 0.7945 1.0748
H 4.0182 -0.1523 -0.8264
H -1.3686 -1.9716 -0.7616
C -1.7405 -0.5063 0.7558
H 4.0890 1.0356 -3.6161
C -2.2826 1.1880 2.3972
Cl -2.2165 0.7536 5.0604
H 1.1716 -1.5106 -1.6464
H 0.8146 1.4305 -2.9527
C -2.0343 0.2693 3.4095
B 2.5624 0.8376 -2.4290
C 0.9893 -0.6838 -0.9512
C -1.5546 -0.8999 -0.6910
H 1.8098 1.1971 -0.4013
H -2.3166 1.5063 0.2807
O -0.5620 0.8833 -1.9005
H -1.1874 -2.4191 1.5567
O 3.8830 0.6898 -2.7452
C -0.3773 -0.1365 -1.2593

O=C(Cc1ccc(Cl)cc1)C[C@@H](O)S, C10H11ClO2S

Harmonic vibrations (cm^-1): 14, 28, 42, 69, 115, 139, 190, 231, 242, 282, 321, 352, 367, 383, 400, 415, 481, 496, 560, 577, 636, 641, 652, 696, 731, 815, 821, 843, 848, 902, 952, 964, 984, 987, 1009, 1036, 1094, 1107, 1121, 1129, 1198, 1214, 1218, 1233, 1286, 1298, 1313, 1317, 1341, 1401, 1438, 1440, 1457, 1480, 1530, 1621, 1645, 1750, 2703, 3024, 3063, 3092, 3099, 3127, 3178, 3180, 3213, 3214, 3749
Zero-point energy: 5.176 eV
Entropy at 298.15 K (vibrations below 60 cm^-1 counted as 60): 496.5 J/(mol K)
Rotational constants (GHz): 0.992, 0.278, 0.247

25
C10H11ClO2S
C -0.9988 1.5819 0.4542
C -0.3873 2.9828 -1.3897
H 0.2842 0.4435 2.6283
C 0.0763 -1.1631 1.2593
H 0.5446 -3.4920 -1.2632
C -0.0704 -2.9454 -0.5502
H 1.3269 -1.2950 -0.4657
H -1.1348 -3.4109 0.9627
C 0.8156 -1.9711 0.2196
H -1.8306 -1.3419 -0.6661
C 0.9390 2.5979 -1.2628
H -2.3908 2.7946 -0.6527
C 0.6896 0.1615 1.6586
C 1.2885 1.6941 -0.2653
H 1.5814 -2.5424 0.7557
O -0.9821 -1.5307 1.7325
H -1.7543 1.1827 1.1186
H 2.3231 1.3932 -0.1625
O -0.6489 -3.9015 0.2885
Cl -0.8338 4.1040 -2.6289
H 1.6832 2.9993 -1.9343
C -1.3636 2.4823 -0.5369
C 0.3294 1.1804 0.6027
H 1.7731 0.0666 1.7302
S -1.2596 -2.0711 -1.6325